Computed electron affinities of radicals (gas phase, 298.15 K, ±2 kJ/mol)

radical,anion,electron affinity (kJ/mol)
[NH]c1cccc(OCc2ccccc2)c1,[NH-]c1cccc(OCc2ccccc2)c1,164.5
[NH]c1cccc(OCCc2ccccc2)c1,[NH-]c1cccc(OCCc2ccccc2)c1,166.5
O=C(O)[CH]Oc1cccc(C2CC2)c1,O=C(O)[CH-]Oc1cccc(C2CC2)c1,175.7
[NH]c1cccc(OCF)c1,[NH-]c1cccc(OCF)c1,176.9
[NH]c1cccc(OCO)c1,[NH-]c1cccc(OCO)c1,178.0
[NH]c1cccc(OCS)c1,[NH-]c1cccc(OCS)c1,179.8
[NH]c1cccc(OCCl)c1,[NH-]c1cccc(OCCl)c1,180.5
O=C(O)[CH]Oc1cccc(-c2ccccc2)c1,O=C(O)[CH-]Oc1cccc(-c2ccccc2)c1,189.1
O=C(O)[CH]Oc1cccc(Cc2ccccc2)c1,O=C(O)[CH-]Oc1cccc(Cc2ccccc2)c1,194.4
[NH]c1cccc(OC[N+](=O)[O-])c1,[NH-]c1cccc(OC[N+](=O)[O-])c1,196.2
O=C(O)[CH]Oc1cccc(Br)c1,O=C(O)[CH-]Oc1cccc(Br)c1,198.6
O=C(O)[CH]Oc1cccc(C(=O)O)c1,O=C(O)[CH-]Oc1cccc(C(=O)O)c1,200.0
Nc1cccc(OC[S])c1,Nc1cccc(OC[S-])c1,242.8
[O]C(=O)c1cccc(OCC(=O)O)c1,O=C(O)COc1cccc(C(=O)[O-])c1,373.1
[O]C(=O)COc1cccc(C2CC2)c1,O=C([O-])COc1cccc(C2CC2)c1,374.6
[O]C(=O)COc1cccc(-c2ccccc2)c1,O=C([O-])COc1cccc(-c2ccccc2)c1,380.6
[O]C(=O)COc1cccc(Cc2ccccc2)c1,O=C([O-])COc1cccc(Cc2ccccc2)c1,385.2
[O]C(=O)COc1cccc(C(=O)O)c1,O=C([O-])COc1cccc(C(=O)O)c1,388.3
[O]C(=O)COc1cccc(Br)c1,O=C([O-])COc1cccc(Br)c1,389.3